Reaction enthalpies from bond strengths (calculated, gas phase, 298.15 K, bond dissociation enthalpies in kJ/mol, ±2 kJ/mol)

C=CCOC(C=C)CO + chloromethane (CCl) → C=CC(CO)OCC=CC + hydrogen chloride (Cl)
Broken: C-H in C=CCOC(C=C)CO 466, C-Cl in chloromethane (CCl) 350
Formed: C-C in C=CC(CO)OCC=CC 429, H-Cl in hydrogen chloride (Cl) 431
ΔH = 816 - 860 = -44 kJ/mol